Conformers, computed (gas phase, atoms numbered as in the SMILES, hydrogens last, from a machine-learned potential, ±0.004 eV)

C[C@@H]1C[C@@H]([N+](=O)[O-])[C@@](O)(C(C)(C)C)[C@@H]1OCC(F)(F)F

conformer,shape,relative energy (eV)
1,C3-C4-N5-O6 49°; C4-C8-O9-H28 -151°; C4-C8-C10-C11 -50°; C8-C14-O15-C16 150°; C14-O15-C16-C17 176°; hydrogen bond O9-H···O15 2.06 Å,0.000
2,C3-C4-N5-O6 -132°; C4-C8-O9-H28 -154°; C4-C8-C10-C11 -48°; C8-C14-O15-C16 165°; C14-O15-C16-C17 -100°; hydrogen bond O9-H···O15 2.11 Å,0.004
3,C3-C4-N5-O6 15°; C4-C8-O9-H28 45°; C4-C8-C10-C11 -76°; C8-C14-O15-C16 90°; C14-O15-C16-C17 98°; hydrogen bond O9-H···O7 2.20 Å,0.140

C[C@@H]1C[C@@H]([N+](=O)[O-])[C@](O)(C(C)(C)C)[C@H]1OCC(F)(F)F

conformer,shape,relative energy (eV)
1,C3-C4-N5-O6 57°; C4-C8-O9-H28 78°; C4-C8-C10-C11 -174°; C8-C14-O15-C16 -89°; C14-O15-C16-C17 -87°,0.000
2,C3-C4-N5-O6 56°; C4-C8-O9-H28 78°; C4-C8-C10-C11 -54°; C8-C14-O15-C16 -87°; C14-O15-C16-C17 -171°,0.009
3,C3-C4-N5-O6 -154°; C4-C8-O9-H28 136°; C4-C8-C10-C11 -173°; C8-C14-O15-C16 -156°; C14-O15-C16-C17 157°; hydrogen bond O9-H···O15 1.91 Å,0.037
4,C3-C4-N5-O6 73°; C4-C8-O9-H28 -34°; C4-C8-C10-C11 56°; C8-C14-O15-C16 67°; C14-O15-C16-C17 164°; hydrogen bond O9-H···O6 1.85 Å,0.047

C[C@@H]1C[C@H]([N+](=O)[O-])[C@@](O)(C(C)(C)C)[C@@H]1OCC(F)(F)F

conformer,shape,relative energy (eV)
1,C3-C4-N5-O6 -51°; C4-C8-O9-H28 -50°; C4-C8-C10-C11 -58°; C8-C14-O15-C16 91°; C14-O15-C16-C17 91°; hydrogen bond O9-H···O6 2.11 Å,0.000
2,C3-C4-N5-O6 -48°; C4-C8-O9-H28 -56°; C4-C8-C10-C11 -176°; C8-C14-O15-C16 92°; C14-O15-C16-C17 -168°; hydrogen bond O9-H···O6 2.20 Å,0.027
3,C3-C4-N5-O6 139°; C4-C8-O9-H28 -78°; C4-C8-C10-C11 -179°; C8-C14-O15-C16 141°; C14-O15-C16-C17 -92°; hydrogen bond O9-H···O15 2.00 Å,0.080